# Conformers of CCC[C@H](Br)Oc1ccccc1, calculated (gas phase, atoms numbered as in the SMILES, hydrogens last, machine-learned potential, ±0.004 eV)

conformer,shape,relative energy (eV)
1,C1-C2-C3-C4 178°; C2-C3-C4-Br5 -174°; C3-C4-O6-C7 -162°; C4-O6-C7-C8 173°,0.000
2,C1-C2-C3-C4 57°; C2-C3-C4-Br5 -180°; C3-C4-O6-C7 -161°; C4-O6-C7-C8 -7°,0.010
3,C1-C2-C3-C4 -177°; C2-C3-C4-Br5 -65°; C3-C4-O6-C7 -163°; C4-O6-C7-C8 174°,0.012
4,C1-C2-C3-C4 178°; C2-C3-C4-Br5 65°; C3-C4-O6-C7 -161°; C4-O6-C7-C8 -8°,0.013